Calculated deprotonation enthalpies of CCC(=O)NCC(=O)O (gas phase, 298.15 K, machine-learned potential, ±0.02 eV)

| ion formed | atom | deprotonation enthalpy (eV) |
| --- | --- | --- |
| CCC(=O)NCC(=O)[O-] | O | 14.399 |
| CCC(=O)[N-]CC(=O)O | N | 14.690 |
| CCC(=O)N[CH-]C(=O)O | C | 15.485 |